**Isomers, calculated (isolated molecules, 298.15 K, machine-learned potential, ±0.8 kJ/mol)**

**C9H16O**

isomer: enthalpy above the lowest of these (kJ/mol)
- C[C@H]1CCCC[C@@H](C=O)C1: 0
- C[C@H]1CCCC[C@H](C=O)C1: 0

**C8H14O**

- CCC/C=C\CC(C)=O: 3
- CCC/C=C/CC(C)=O: 0

**C8H13NO3**

- CC(=O)CCO/C=C/NC(C)=O: 24
- CC(=O)CCO/C=C\NC(C)=O: 0

**C7H10OS**

- C#C[C@H]1CC[C@H]1[S@](C)=O: 18
- C#C[C@H]1CC[C@H]1[S@@](C)=O: 13
- C#C[C@H]1CC[C@@H]1[S@](C)=O: 3
- C#C[C@H]1CC[C@@H]1[S@@](C)=O: 0

**C6H12N2**

- NC/C=C\C=C/CN: 14
- NC/C=C\C=C\CN: 7
- NC/C=C/C=C/CN: 0

**C11H18N2O**

- C#C[C@H]1CNCCC[C@H]1CC/C=N\O: 6
- C#C[C@H]1CNCCC[C@@H]1CC/C=N\O: 4
- C#C[C@H]1CNCCC[C@@H]1CC/C=N/O: 4
- C#C[C@H]1CNCCC[C@H]1CC/C=N/O: 0